Calculated reaction thermochemistry (isolated molecules, 298.15 K, ±0.8 kcal/mol):

{"reaction": "CCCC(=O)OCCN + methane (C) = CCCC(=O)OC + ethylamine (CCN)", "type": "exchange of groups with methane", "heat_of_reaction_kcal_per_mol": 5.6, "gibbs_energy_of_reaction_kcal_per_mol": 3.9}
{"reaction": "C=COC(C=CCC(C)=O)c1ccc(F)cc1 + water (O) = CC(=O)CC=CC(OC(C)O)c1ccc(F)cc1", "type": "addition of water to the C=C bond", "heat_of_reaction_kcal_per_mol": -19.4, "gibbs_energy_of_reaction_kcal_per_mol": -7.5}